# Reaction thermochemistry, calculated (isolated molecules, 298.15 K, ±2 to 4 kJ/mol)

reaction	type	ΔH (kJ/mol)	ΔG (kJ/mol)
CC(C)C(CO)(Oc1nc(NN)ns1)C(N)=O + methane (C) → CC(C)C(Oc1nc(NN)ns1)C(N)=O + ethanol (CCO)	exchange of groups with methane	9	-5
CC(C)C(CO)(Oc1nc(NN)ns1)C(N)=O + chlorine (ClCl) → CC(C)(Cl)C(CO)(Oc1nc(NN)ns1)C(N)=O + hydrogen chloride (Cl)	chlorination of a saturated carbon	-133	-124
CC(C)C(F)CSc1nnns1 + hydrogen peroxide (OO) → CC(C)C(F)CS(=O)c1nnns1 + water (O)	oxidation of the sulfur atom with hydrogen peroxide	-183	-177
CC(C)C(F)CSc1nnns1 + methane (C) → CC(C)CF + CCSc1nnns1	exchange of groups with methane	25	14
CC(C)C(F)Nc1cn[nH]c1 + methane (C) → isobutane (CC(C)C) + FCNc1cn[nH]c1	exchange of groups with methane	29	22
CC(C)C(F)Nc1cn[nH]c1 + nitric acid (O[N+](=O)[O-]) → CC(C)C(F)Nc1cn[nH]c1[N+](=O)[O-] + water (O)	nitration of the aromatic ring with nitric acid	-129	-122
CC(C)C(N)(O)C1CC1 → CC(C)=C(N)C1CC1 + water (O)	loss of water	52	0
CC(C)C(N)(O)C1CC1 → CC(C)C(N)=C1CC1 + water (O)	loss of water	92	40
CC(C)C(O)Cc1cc[nH]c1 + nitric acid (O[N+](=O)[O-]) → CC(C)C(O)Cc1c[nH]cc1[N+](=O)[O-] + water (O)	nitration of the aromatic ring with nitric acid	-128	-120
CC(C)C(O)Cc1cc[nH]c1 + chlorine (ClCl) → CC(CCl)C(O)Cc1cc[nH]c1 + hydrogen chloride (Cl)	chlorination of a saturated carbon	-122	-120
CC(C)C1(C(=O)c2ccsn2)Cc2ncnnc2O1 + water (O) → CC(C)C1(C(O)(O)c2ccsn2)Cc2ncnnc2O1	hydration of the carbonyl group	-32	16
CC(C)C1(C(=O)c2ccsn2)Cc2ncnnc2O1 + chlorine (ClCl) → CC(C)C1(C(=O)c2ccsn2)Oc2nncnc2C1Cl + hydrogen chloride (Cl)	chlorination of a saturated carbon	-102	-99
CC(C)C1(C)CCCN1 + chlorine (ClCl) → CC(CCl)C1(C)CCCN1 + hydrogen chloride (Cl)	chlorination of a saturated carbon	-122	-119
CC(C)C1(C)CCCN1 + chlorine (ClCl) → CC(C)C1(C)CCC(Cl)N1 + hydrogen chloride (Cl)	chlorination of a saturated carbon	-159	-154
CC(C)C1(C)CS1 + methane (C) → ethane (CC) + CCC1(C)CS1	exchange of groups with methane	17	12
CC(C)C1(C)CS1 + chlorine (ClCl) → CC(C)C1(C)SC1Cl + hydrogen chloride (Cl)	chlorination of a saturated carbon	-115	-114
CC(C)C1(Cl)CNCN1 + methane (C) → CC1(Cl)CNCN1 + propane (CCC)	exchange of groups with methane	30	20
CC(C)C1(Cl)CNCN1 → CC(C)C1=CNCN1 + hydrogen chloride (Cl)	loss of hydrogen chloride	74	26